# Computed electron affinities of radicals (isolated molecules, 298.15 K, ±0.02 eV)

{"radical": "CC(C)COC(=O)[CH]O", "anion": "CC(C)COC(=O)[CH-]O", "electron_affinity_ev": 1.265}
{"radical": "CC(C)COC(=O)C[O]", "anion": "CC(C)COC(=O)C[O-]", "electron_affinity_ev": 2.385}